Conformers of CN(C)COc1cccc(S(C)(=O)=O)c1, calculated (gas phase, atoms numbered as in the SMILES, hydrogens last, from a machine-learned potential, ±0.1 kcal/mol)

conformer: shape, ΔE (kcal/mol)
1: C1-N2-C4-O5 65°; N2-C4-O5-C6 -178°; C4-O5-C6-C7 178°; C9-C10-S11-C12 86°, 0.00
2: C1-N2-C4-O5 65°; N2-C4-O5-C6 179°; C4-O5-C6-C7 3°; C9-C10-S11-C12 93°, 0.56
3: C1-N2-C4-O5 -168°; N2-C4-O5-C6 73°; C4-O5-C6-C7 176°; C9-C10-S11-C12 92°, 0.74
4: C1-N2-C4-O5 -69°; N2-C4-O5-C6 -72°; C4-O5-C6-C7 -177°; C9-C10-S11-C12 87°, 1.22
5: C1-N2-C4-O5 65°; N2-C4-O5-C6 75°; C4-O5-C6-C7 -7°; C9-C10-S11-C12 91°, 1.74